Conformers of CS(=O)(=O)[C@H]1CCN[C@H]2CCCC[C@H](Cl)[C@H]2CS1 (computed, gas phase, atoms numbered as in the SMILES, hydrogens last, ±0.004 eV):

conformer: shape, relative energy (eV)
1: C1-S2-C5-C6 176°, 0.000
2: C1-S2-C5-C6 -77°, 0.053
3: C1-S2-C5-C6 -62°, 0.065
4: C1-S2-C5-C6 175°, 0.108
5: C1-S2-C5-C6 176°, 0.117